## Proton affinities, computed (gas phase, 298.15 K, ±1.8 kJ/mol)

### C#CCCCCN

| ion formed | atom | proton affinity (kJ/mol) |
| --- | --- | --- |
| C#CCCCC[NH3+] | N | 944.2 |

### N=Cc1ccco1

| ion formed | atom | proton affinity (kJ/mol) |
| --- | --- | --- |
| [NH2+]=Cc1ccco1 | N | 947.0 |